## Bond dissociation enthalpy by substituent (computed, isolated molecules, 298.15 K, from a machine-learned potential, ±3 kJ/mol)

substituent: molecule, product, bond dissociation enthalpy (kJ/mol)
vinyl: C=CCNC(=O)NCCN, C=C[CH]NC(=O)NCCN + [H], 337
cyano: N#CCNC(=O)NCCN, N#C[CH]NC(=O)NCCN + [H], 352
carboxy: NCCNC(=O)NCC(=O)O, NCCNC(=O)N[CH]C(=O)O + [H], 357
carbamoyl: NCCNC(=O)NCC(N)=O, NCCNC(=O)N[CH]C(N)=O + [H], 361
nitro: NCCNC(=O)NC[N+](=O)[O-], NCCNC(=O)N[CH][N+](=O)[O-] + [H], 369
methylthio: CSCNC(=O)NCCN, CS[CH]NC(=O)NCCN + [H], 385
cyclopropyl: NCCNC(=O)NCC1CC1, NCCNC(=O)N[CH]C1CC1 + [H], 385
dimethylamino: CN(C)CNC(=O)NCCN, CN(C)[CH]NC(=O)NCCN + [H], 389
ethyl: CCCNC(=O)NCCN, CC[CH]NC(=O)NCCN + [H], 393
chloro: NCCNC(=O)NCCl, NCCNC(=O)N[CH]Cl + [H], 401
methoxy: COCNC(=O)NCCN, CO[CH]NC(=O)NCCN + [H], 401
hydroxymethyl: NCCNC(=O)NCCO, NCCNC(=O)N[CH]CO + [H], 406

amino: NCN(C=O)Cc1ccc(F)cc1, NCN([CH]c1ccc(F)cc1)C=O + [H], 359
chloromethyl: O=CN(CCCl)Cc1ccc(F)cc1, O=CN([CH]c1ccc(F)cc1)CCCl + [H], 363
H: CN(C=O)Cc1ccc(F)cc1, CN([CH]c1ccc(F)cc1)C=O + [H], 363
2-thienyl: O=CN(Cc1ccc(F)cc1)Cc1cccs1, O=CN([CH]c1ccc(F)cc1)Cc1cccs1 + [H], 364
carboxy: O=CN(CC(=O)O)Cc1ccc(F)cc1, O=CN([CH]c1ccc(F)cc1)CC(=O)O + [H], 365
oxiranyl: O=CN(Cc1ccc(F)cc1)CC1CO1, O=CN([CH]c1ccc(F)cc1)CC1CO1 + [H], 368

aminomethyl: NCCOC(=O)c1cccc(CN)c1, NCCOC(=O)c1[c]c(CN)ccc1 + [H], 474
formyl: NCc1cccc(C(=O)OCC=O)c1, NCc1[c]c(C(=O)OCC=O)ccc1 + [H], 475
isopropyl: CC(C)COC(=O)c1cccc(CN)c1, CC(C)COC(=O)c1[c]c(CN)ccc1 + [H], 475
ethyl: CCCOC(=O)c1cccc(CN)c1, CCCOC(=O)c1[c]c(CN)ccc1 + [H], 475
cyclopropyl: NCc1cccc(C(=O)OCC2CC2)c1, NCc1[c]c(C(=O)OCC2CC2)ccc1 + [H], 475
H: COC(=O)c1cccc(CN)c1, COC(=O)c1[c]c(CN)ccc1 + [H], 475
carboxy: NCc1cccc(C(=O)OCC(=O)O)c1, NCc1[c]c(C(=O)OCC(=O)O)ccc1 + [H], 476
ethynyl: C#CCOC(=O)c1cccc(CN)c1, C#CCOC(=O)c1[c]c(CN)ccc1 + [H], 476
fluoro: NCc1cccc(C(=O)OCF)c1, NCc1[c]c(C(=O)OCF)ccc1 + [H], 477
methylsulfonyl: CS(=O)(=O)COC(=O)c1cccc(CN)c1, CS(=O)(=O)COC(=O)c1[c]c(CN)ccc1 + [H], 477
acetamido: CC(=O)NCOC(=O)c1cccc(CN)c1, CC(=O)NCOC(=O)c1[c]c(CN)ccc1 + [H], 479
bromo: NCc1cccc(C(=O)OCBr)c1, NCc1[c]c(C(=O)OCBr)ccc1 + [H], 480